Calculated reaction energies (gas phase, 298.15 K, from a machine-learned potential, ±0.04 eV)

| reaction | type | heat of reaction (eV) | Gibbs energy of reaction (eV) |
| --- | --- | --- | --- |
| C#Cc1c[nH]c2cc(CO)ccc12 + chlorine, ClCl ⇌ C#Cc1c(Cl)[nH]c2cc(CO)ccc12 + hydrogen chloride, Cl | chlorination of the aromatic ring | -1.171 | -1.161 |
| C#Cc1c[nH]c2cc(CO)ccc12 + chlorine, ClCl ⇌ C#Cc1c[nH]c2cc(CO)c(Cl)cc12 + hydrogen chloride, Cl | chlorination of the aromatic ring | -1.285 | -1.245 |
| C#Cc1c[nH]c2cc(CO)ccc12 + nitric acid, O[N+](=O)[O-] ⇌ C#Cc1c[nH]c2cc(CO)c([N+](=O)[O-])cc12 + water, O | nitration of the aromatic ring with nitric acid | -1.323 | -1.225 |
| C#Cc1c[nH]c2cc(CO)ccc12 + methane, C ⇌ acetylene, C#C + Cc1c[nH]c2cc(CO)ccc12 | exchange of groups with methane | 0.410 | 0.388 |
| C#Cc1c[nH]c2cc(N)ccc12 + methane, C ⇌ acetylene, C#C + Cc1c[nH]c2cc(N)ccc12 | exchange of groups with methane | 0.413 | 0.398 |
| C#Cc1c[nH]c2cc(N)ccc12 + chlorine, ClCl ⇌ C#Cc1c[nH]c2cc(N)c(Cl)cc12 + hydrogen chloride, Cl | chlorination of the aromatic ring | -1.301 | -1.273 |
| C#Cc1c[nH]c2cc(N)ccc12 + nitric acid, O[N+](=O)[O-] ⇌ C#Cc1c[nH]c2cc(N)c([N+](=O)[O-])cc12 + water, O | nitration of the aromatic ring with nitric acid | -1.380 | -1.304 |
| C#Cc1c[nH]c2cc(N)ccc12 + chlorine, ClCl ⇌ C#Cc1c[nH]c2cc(N)cc(Cl)c12 + hydrogen chloride, Cl | chlorination of the aromatic ring | -1.219 | -1.195 |
| C#Cc1c[nH]c2cc(NC(C)=O)ccc12 + chlorine, ClCl ⇌ C#Cc1c[nH]c2cc(NC(=O)CCl)ccc12 + hydrogen chloride, Cl | chlorination of a saturated carbon | -1.176 | -1.117 |
| C#Cc1c[nH]c2cc(NC(C)=O)ccc12 + chlorine, ClCl ⇌ C#Cc1c[nH]c2cc(NC(C)=O)c(Cl)cc12 + hydrogen chloride, Cl | chlorination of the aromatic ring | -1.300 | -1.270 |
| C#Cc1c[nH]c2cc(NC(C)=O)ccc12 + nitric acid, O[N+](=O)[O-] ⇌ C#Cc1c([N+](=O)[O-])[nH]c2cc(NC(C)=O)ccc12 + water, O | nitration of the aromatic ring with nitric acid | -1.203 | -1.136 |
| C#Cc1c[nH]c2cc(NC(C)=O)ccc12 + nitric acid, O[N+](=O)[O-] ⇌ C#Cc1c[nH]c2cc(NC(C)=O)c([N+](=O)[O-])cc12 + water, O | nitration of the aromatic ring with nitric acid | -1.343 | -1.258 |
| C#Cc1ccc2c(-c3ccccc3)c[nH]c2c1 + chlorine, ClCl ⇌ C#Cc1cc2[nH]cc(-c3ccccc3)c2cc1Cl + hydrogen chloride, Cl | chlorination of the aromatic ring | -1.211 | -1.184 |
| C#Cc1ccc2c(-c3ccccc3)c[nH]c2c1 + methane, C ⇌ acetylene, C#C + Cc1ccc2c(-c3ccccc3)c[nH]c2c1 | exchange of groups with methane | 0.377 | 0.351 |
| C#Cc1ccc2c(-c3ccccc3)c[nH]c2c1 + nitric acid, O[N+](=O)[O-] ⇌ C#Cc1ccc2c(-c3cccc([N+](=O)[O-])c3)c[nH]c2c1 + water, O | nitration of the aromatic ring with nitric acid | -1.342 | -1.264 |
| C#Cc1ccc2c(-c3ccccc3)c[nH]c2c1 + chlorine, ClCl ⇌ C#Cc1ccc2c(-c3ccccc3)c[nH]c2c1Cl + hydrogen chloride, Cl | chlorination of the aromatic ring | -1.281 | -1.254 |
| C#Cc1ccc2c(C#C)c[nH]c2c1 + nitric acid, O[N+](=O)[O-] ⇌ C#Cc1cc2[nH]cc(C#C)c2cc1[N+](=O)[O-] + water, O | nitration of the aromatic ring with nitric acid | -1.120 | -1.057 |
| C#Cc1ccc2c(C#C)c[nH]c2c1 + hydrogen, [H][H] ⇌ C#Cc1ccc2c(C=C)c[nH]c2c1 | hydrogenation of the C#C bond to C=C | -1.735 | -1.354 |
| C#Cc1ccc2c(C#C)c[nH]c2c1 + methane, C ⇌ acetylene, C#C + C#Cc1ccc2c(C)c[nH]c2c1 | exchange of groups with methane | 0.390 | 0.376 |
| C#Cc1ccc2c(C#C)c[nH]c2c1 + methane, C ⇌ acetylene, C#C + C#Cc1c[nH]c2cc(C)ccc12 | exchange of groups with methane | 0.368 | 0.345 |
| C#Cc1ccc2c(C(=O)O)c[nH]c2c1 + nitric acid, O[N+](=O)[O-] ⇌ C#Cc1ccc2c(C(=O)O)c[nH]c2c1[N+](=O)[O-] + water, O | nitration of the aromatic ring with nitric acid | -1.222 | -1.144 |
| C#Cc1ccc2c(C(=O)O)c[nH]c2c1 + chlorine, ClCl ⇌ C#Cc1ccc2c(C(=O)O)c(Cl)[nH]c2c1 + hydrogen chloride, Cl | chlorination of the aromatic ring | -1.095 | -1.074 |
| C#Cc1ccc2c(C(=O)O)c[nH]c2c1 ⇌ C#Cc1ccc2cc[nH]c2c1 + carbon dioxide, O=C=O | loss of carbon dioxide | -0.068 | -0.534 |
| C#Cc1ccc2c(C(=O)O)c[nH]c2c1 + methanol, CO ⇌ C#Cc1ccc2c(C(=O)OC)c[nH]c2c1 + water, O | esterification with methanol | -0.202 | -0.148 |
| C#Cc1ccc2c(C(C)(C)C)c[nH]c2c1 + chlorine, ClCl ⇌ C#Cc1cc2[nH]cc(C(C)(C)C)c2cc1Cl + hydrogen chloride, Cl | chlorination of the aromatic ring | -1.218 | -1.195 |
| C#Cc1ccc2c(C(C)(C)C)c[nH]c2c1 + chlorine, ClCl ⇌ C#Cc1ccc2c(C(C)(C)CCl)c[nH]c2c1 + hydrogen chloride, Cl | chlorination of a saturated carbon | -1.251 | -1.223 |
| C#Cc1ccc2c(C(C)(C)C)c[nH]c2c1 + nitric acid, O[N+](=O)[O-] ⇌ C#Cc1ccc2c(C(C)(C)C)c[nH]c2c1[N+](=O)[O-] + water, O | nitration of the aromatic ring with nitric acid | -1.250 | -1.168 |
| C#Cc1ccc2c(C(C)(C)C)c[nH]c2c1 + methane, C ⇌ C#Cc1ccc2c(C(C)C)c[nH]c2c1 + ethane, CC | exchange of groups with methane | 0.194 | 0.126 |
| C#Cc1ccc2c(C(C)C)c[nH]c2c1 + methane, C ⇌ C#Cc1ccc2c(CC)c[nH]c2c1 + ethane, CC | exchange of groups with methane | 0.182 | 0.124 |
| C#Cc1ccc2c(C(C)C)c[nH]c2c1 + nitric acid, O[N+](=O)[O-] ⇌ C#Cc1ccc2c(C(C)C)c([N+](=O)[O-])[nH]c2c1 + water, O | nitration of the aromatic ring with nitric acid | -1.251 | -1.192 |
| C#Cc1ccc2c(C(C)C)c[nH]c2c1 + chlorine, ClCl ⇌ C#Cc1ccc2c(C(C)C)c[nH]c2c1Cl + hydrogen chloride, Cl | chlorination of the aromatic ring | -1.264 | -1.244 |
| C#Cc1ccc2c(C(C)C)c[nH]c2c1 + methane, C ⇌ C#Cc1ccc2c(C)c[nH]c2c1 + propane, CCC | exchange of groups with methane | 0.173 | 0.077 |
| C#Cc1ccc2c(C(F)(F)F)c[nH]c2c1 + methane, C ⇌ C#Cc1ccc2c(C)c[nH]c2c1 + fluoroform, FC(F)F | exchange of groups with methane | 0.266 | 0.176 |
| C#Cc1ccc2c(C(F)(F)F)c[nH]c2c1 + nitric acid, O[N+](=O)[O-] ⇌ C#Cc1ccc2c(C(F)(F)F)c[nH]c2c1[N+](=O)[O-] + water, O | nitration of the aromatic ring with nitric acid | -1.198 | -1.120 |
| C#Cc1ccc2c(C(F)(F)F)c[nH]c2c1 + chlorine, ClCl ⇌ C#Cc1cc(Cl)c2c(C(F)(F)F)c[nH]c2c1 + hydrogen chloride, Cl | chlorination of the aromatic ring | -1.166 | -1.129 |
| C#Cc1ccc2c(C(F)(F)F)c[nH]c2c1 + chlorine, ClCl ⇌ C#Cc1cc2[nH]cc(C(F)(F)F)c2cc1Cl + hydrogen chloride, Cl | chlorination of the aromatic ring | -1.187 | -1.161 |
| C#Cc1ccc2c(C)c[nH]c2c1 + methane, C ⇌ acetylene, C#C + Cc1ccc2c(C)c[nH]c2c1 | exchange of groups with methane | 0.392 | 0.361 |
| C#Cc1ccc2c(C)c[nH]c2c1 + nitric acid, O[N+](=O)[O-] ⇌ C#Cc1ccc2c(C)c([N+](=O)[O-])[nH]c2c1 + water, O | nitration of the aromatic ring with nitric acid | -1.312 | -1.252 |
| C#Cc1ccc2c(C)c[nH]c2c1 + chlorine, ClCl ⇌ C#Cc1ccc2c(C)c(Cl)[nH]c2c1 + hydrogen chloride, Cl | chlorination of the aromatic ring | -1.229 | -1.221 |
| C#Cc1ccc2c(C)c[nH]c2c1 + chlorine, ClCl ⇌ C#Cc1ccc2c(CCl)c[nH]c2c1 + hydrogen chloride, Cl | chlorination of a saturated carbon | -1.198 | -1.171 |
| C#Cc1ccc2c(C=O)c[nH]c2c1 + water, O ⇌ C#Cc1ccc2c(C(O)O)c[nH]c2c1 | hydration of the carbonyl group | -0.098 | 0.383 |
| C#Cc1ccc2c(C=O)c[nH]c2c1 + methanol, CO ⇌ C#Cc1ccc2c(C(O)OC)c[nH]c2c1 | addition of methanol to the carbonyl group | -0.309 | 0.234 |
| C#Cc1ccc2c(C=O)c[nH]c2c1 + hydroxylamine, NO ⇌ C#Cc1ccc2c(C=NO)c[nH]c2c1 + water, O | oxime formation | -0.510 | -0.439 |
| C#Cc1ccc2c(C=O)c[nH]c2c1 + hydrogen, [H][H] ⇌ C#Cc1ccc2c(CO)c[nH]c2c1 | hydrogenation of the C=O bond | -0.536 | -0.185 |
| C#Cc1ccc2c(CO)c[nH]c2c1 + nitric acid, O[N+](=O)[O-] ⇌ C#Cc1cc([N+](=O)[O-])c2c(CO)c[nH]c2c1 + water, O | nitration of the aromatic ring with nitric acid | -1.250 | -1.147 |
| C#Cc1ccc2c(CO)c[nH]c2c1 + chlorine, ClCl ⇌ C#Cc1ccc2c(C(O)Cl)c[nH]c2c1 + hydrogen chloride, Cl | chlorination of a saturated carbon | -1.413 | -1.367 |
| C#Cc1ccc2c(CO)c[nH]c2c1 + methane, C ⇌ C#Cc1ccc2c(C)c[nH]c2c1 + methanol, CO | exchange of groups with methane | 0.220 | 0.133 |
| C#Cc1ccc2c(CO)c[nH]c2c1 + hydrogen, [H][H] ⇌ C=Cc1ccc2c(CO)c[nH]c2c1 | hydrogenation of the C#C bond to C=C | -1.750 | -1.370 |